Calculated isomers (isolated molecules, 298.15 K):

C10H11NO3S (±1 kJ/mol)

isomer: enthalpy above the lowest of these (kJ/mol)
C[S@@](=O)/C=N/C(=O)COc1ccccc1: 0
C[S@@](=O)/C=N\C(=O)COc1ccccc1: 3

C5H10BNO4 (±2 kJ/mol)

NC(=O)[C@@H]1C[C@@H](O)[C@H]1B(O)O: 0
NCC(=O)CCC(=O)B(O)O: 44

C12H13NO3 (±1.1 kJ/mol)

CC(=O)/C=N/OC(=O)Cc1ccc(C)cc1: 0
CC(=O)/C=N\OC(=O)Cc1ccc(C)cc1: 15

C14H13F3O (±1.2 kJ/mol)

FC(F)(F)O[C@H]1C=C[C@H](Cc2ccccc2)C=C1: 0
FC(F)(F)O[C@H]1C=C[C@@H](Cc2ccccc2)C=C1: 1

C5H9BO3 (±0.8 kJ/mol)

OC/C=C/C=C/B(O)O: 0
OC/C=C/C=C\B(O)O: 7
OC/C=C\C=C\B(O)O: 7
OC/C=C\C=C/B(O)O: 15

C7H13NO2 (±1.9 kJ/mol)

CC[C@@H](CC=O)NC(C)=O: 0
CN1CC[C@@H](CO)CC1=O: 11
NC(=O)[C@@H]1CCCOCC1: 21
O=CC1CCN(CO)CC1: 88
C=C[C@@H](OC(C)=O)N(C)C: 97
C1CO[C@@H]2COCN[C@@H]2C1: 122
NCC(=O)C[C@@H](O)C1CC1: 135
CC(=O)ONCC1CCC1: 223

C14H24OS (±1.1 kJ/mol)

C1CO[C@@H]2[C@@H](C1)CC[C@@H]1CCSCCC[C@H]12: 0
C1CO[C@@H]2[C@@H](C1)CC[C@@H]1CCSCCC[C@@H]12: 4
C1CO[C@@H]2[C@@H](C1)CC[C@H]1CCSCCC[C@@H]12: 20
C1CO[C@@H]2[C@H](C1)CC[C@@H]1CCSCCC[C@@H]12: 22

C8H10N2O4S (±1 kJ/mol)

COc1cccc(S(N)(=O)=O)c1/C=N/O: 0
COc1cccc(S(N)(=O)=O)c1/C=N\O: 5